Computed conformers (gas phase, atoms numbered as in the SMILES, hydrogens last, ±0.1 kcal/mol)

**CCOCN(C)c1cncc2ncc3[nH]cnc3c12**

conformer: shape, relative energy (kcal/mol)
1: C1-C2-O3-C4 171°; C2-O3-C4-N5 72°; O3-C4-N5-C6 51°; C4-N5-C7-C8 124°, 0.00
2: C1-C2-O3-C4 177°; C2-O3-C4-N5 177°; O3-C4-N5-C6 60°; C4-N5-C7-C8 115°, 0.86
3: C1-C2-O3-C4 -180°; C2-O3-C4-N5 -177°; O3-C4-N5-C6 61°; C4-N5-C7-C8 28°, 0.99
4: C1-C2-O3-C4 81°; C2-O3-C4-N5 81°; O3-C4-N5-C6 52°; C4-N5-C7-C8 123°, 1.21

**O=CC(=O)/C=C/[C@@H](O)F**

1: O1-C2-C3-O4 -178°; C2-C3-C5-C6 176°; C5-C6-C7-O8 11°; C6-C7-O8-H14 -171°, 0.00
2: O1-C2-C3-O4 179°; C2-C3-C5-C6 178°; C5-C6-C7-O8 115°; C6-C7-O8-H14 49°, 0.37
3: O1-C2-C3-O4 174°; C2-C3-C5-C6 -4°; C5-C6-C7-O8 10°; C6-C7-O8-H14 -170°, 0.70
4: O1-C2-C3-O4 178°; C2-C3-C5-C6 -177°; C5-C6-C7-O8 120°; C6-C7-O8-H14 -57°, 3.62

**O=CC(=O)/C=C\[C@@H](O)F**

1: O1-C2-C3-O4 173°; C2-C3-C5-C6 -165°; C5-C6-C7-O8 -53°; C6-C7-O8-H14 54°; hydrogen bond O8-H···O4 1.80 Å, 0.00
2: O1-C2-C3-O4 -159°; C2-C3-C5-C6 50°; C5-C6-C7-O8 -98°; C6-C7-O8-H14 52°; hydrogen bond O8-H···O1 2.02 Å, 0.25
3: O1-C2-C3-O4 -176°; C2-C3-C5-C6 170°; C5-C6-C7-O8 105°; C6-C7-O8-H14 -167°, 0.57
4: O1-C2-C3-O4 -179°; C2-C3-C5-C6 -175°; C5-C6-C7-O8 141°; C6-C7-O8-H14 -170°, 0.79
5: O1-C2-C3-O4 -176°; C2-C3-C5-C6 169°; C5-C6-C7-O8 77°; C6-C7-O8-H14 -84°; hydrogen bond O8-H···O4 2.13 Å, 1.03

**CCC[C@@H]1CC[C@@H](OC)[C@@H]1C#N**

1: C1-C2-C3-C4 177°; C2-C3-C4-C5 180°; C6-C7-O8-C9 -165°, 0.00
2: C1-C2-C3-C4 177°; C2-C3-C4-C5 179°; C6-C7-O8-C9 -78°, 0.18
3: C1-C2-C3-C4 -178°; C2-C3-C4-C5 -64°; C6-C7-O8-C9 -166°, 0.32
4: C1-C2-C3-C4 -179°; C2-C3-C4-C5 -64°; C6-C7-O8-C9 -164°, 0.33
5: C1-C2-C3-C4 -177°; C2-C3-C4-C5 -63°; C6-C7-O8-C9 -79°, 0.43

**CCC[C@@H]1CC[C@@H](OC)[C@H]1C#N**

1: C1-C2-C3-C4 179°; C2-C3-C4-C5 -66°; C6-C7-O8-C9 -83°, 0.00
2: C1-C2-C3-C4 -64°; C2-C3-C4-C5 -64°; C6-C7-O8-C9 -83°, 0.40
3: C1-C2-C3-C4 -175°; C2-C3-C4-C5 67°; C6-C7-O8-C9 -83°, 1.12
4: C1-C2-C3-C4 180°; C2-C3-C4-C5 -63°; C6-C7-O8-C9 -175°, 1.12
5: C1-C2-C3-C4 -172°; C2-C3-C4-C5 67°; C6-C7-O8-C9 -153°, 1.12

**CCC[C@@H]1CC[C@H](OC)[C@@H]1C#N**

1: C1-C2-C3-C4 177°; C2-C3-C4-C5 180°; C6-C7-O8-C9 175°, 0.00
2: C1-C2-C3-C4 -180°; C2-C3-C4-C5 -63°; C6-C7-O8-C9 176°, 0.35
3: C1-C2-C3-C4 60°; C2-C3-C4-C5 177°; C6-C7-O8-C9 176°, 0.47
4: C1-C2-C3-C4 176°; C2-C3-C4-C5 -179°; C6-C7-O8-C9 68°, 0.64
5: C1-C2-C3-C4 -180°; C2-C3-C4-C5 -64°; C6-C7-O8-C9 68°, 1.02